# Isomers of C8H17NO2, calculated (gas phase, 298.15 K, from a machine-learned potential, ±0.009 eV)

{"isomer": "CCCO[C@H]1CCC[C@H]1NO", "enthalpy_above_the_lowest_of_these_ev": 0.000}
{"isomer": "CCCO[C@H]1CCC[C@@H]1NO", "enthalpy_above_the_lowest_of_these_ev": 0.041}